**Bonds broken and formed, computed (isolated molecules, 298.15 K, bond dissociation enthalpies in kJ/mol, ±2 kJ/mol)**

CNc1ccccc1S + chlorine, ClCl -> CNc1ccc(Cl)cc1S + hydrogen chloride, Cl
Broken: C-H in CNc1ccccc1S 476, Cl-Cl in chlorine, ClCl 242
Formed: C-Cl in CNc1ccc(Cl)cc1S 408, H-Cl in hydrogen chloride, Cl 431
ΔH = 718 - 839 = -121 kJ/mol

Cc1csc(Br)n1 + hydrogen, [H][H] -> Brc1nccs1 + methane, C
Broken: C-C in Cc1csc(Br)n1 450, H-H in hydrogen, [H][H] 435
Formed: C-H in Brc1nccs1 480, C-H in methane, C 438
ΔH = 885 - 918 = -33 kJ/mol